Reaction enthalpies from bond strengths, calculated (gas phase, 298.15 K, bond dissociation enthalpies in kJ/mol, ±2 kJ/mol)

O=C(O)NC(C(=O)O)c1ccco1 + methane (C) -> acetic acid (CC(=O)O) + O=C(O)NCc1ccco1
Broken: C-C in O=C(O)NC(C(=O)O)c1ccco1 291.6, C-H in methane (C) 438.0
Formed: C-C in acetic acid (CC(=O)O) 392.3, C-H in O=C(O)NCc1ccco1 335.1
ΔH = 729.6 - 727.4 = 2.2 kJ/mol